Conformers (computed, gas phase, atoms numbered as in the SMILES, hydrogens last, ±0.1 kcal/mol)

C#CC/C=C/Cc1ccc(N)cc1

| conformer | shape | relative energy (kcal/mol) |
| --- | --- | --- |
| 1 | C2-C3-C4-C5 0°; C4-C5-C6-C7 0°; C5-C6-C7-C8 88°; C9-C10-N11-H23 156° | 0.00 |
| 2 | C2-C3-C4-C5 0°; C4-C5-C6-C7 120°; C5-C6-C7-C8 125°; C9-C10-N11-H23 -27° | 0.34 |
| 3 | C2-C3-C4-C5 -124°; C4-C5-C6-C7 -120°; C5-C6-C7-C8 59°; C9-C10-N11-H23 -27° | 0.60 |
| 4 | C2-C3-C4-C5 121°; C4-C5-C6-C7 -2°; C5-C6-C7-C8 87°; C9-C10-N11-H23 -156° | 0.62 |
| 5 | C2-C3-C4-C5 122°; C4-C5-C6-C7 -121°; C5-C6-C7-C8 -117°; C9-C10-N11-H23 28° | 0.75 |

CO[C@@H]1C[C@@H]1N

| conformer | shape | relative energy (kcal/mol) |
| --- | --- | --- |
| 1 | C1-O2-C3-C4 -82°; C4-C5-N6-H14 -155° | 0.00 |
| 2 | C1-O2-C3-C4 158°; C4-C5-N6-H14 -156° | 0.22 |

CO[C@@H]1C[C@H]1N

| conformer | shape | relative energy (kcal/mol) |
| --- | --- | --- |
| 1 | C1-O2-C3-C4 -81°; C4-C5-N6-H14 -83° | 0.00 |
| 2 | C1-O2-C3-C4 152°; C4-C5-N6-H14 -81° | 0.04 |
| 3 | C1-O2-C3-C4 -80°; C4-C5-N6-H14 144° | 2.02 |
| 4 | C1-O2-C3-C4 151°; C4-C5-N6-H14 53° | 2.04 |
| 5 | C1-O2-C3-C4 151°; C4-C5-N6-H14 19° | 2.05 |

COC(=O)/C(=N\O)[C@@H]1Cc2ncncc2[C@@H]1C(=O)O

| conformer | shape | relative energy (kcal/mol) |
| --- | --- | --- |
| 1 | C1-O2-C3-O4 -3°; O2-C3-C5-N6 -68°; C5-N6-O7-H23 -176°; C3-C5-C8-C9 175°; C15-C16-C17-O18 -88° | 0.00 |
| 2 | C1-O2-C3-O4 -2°; O2-C3-C5-N6 89°; C5-N6-O7-H23 179°; C3-C5-C8-C9 68°; C15-C16-C17-O18 30° | 0.19 |
| 3 | C1-O2-C3-O4 -2°; O2-C3-C5-N6 -68°; C5-N6-O7-H23 -178°; C3-C5-C8-C9 -47°; C15-C16-C17-O18 104° | 0.56 |
| 4 | C1-O2-C3-O4 0°; O2-C3-C5-N6 85°; C5-N6-O7-H23 176°; C3-C5-C8-C9 66°; C15-C16-C17-O18 -151° | 0.64 |
| 5 | C1-O2-C3-O4 2°; O2-C3-C5-N6 105°; C5-N6-O7-H23 179°; C3-C5-C8-C9 -39°; C15-C16-C17-O18 104° | 1.13 |

C#CCNC(=O)NCC#C

| conformer | shape | relative energy (kcal/mol) |
| --- | --- | --- |
| 1 | C2-C3-N4-C5 89°; C3-N4-C5-O6 15°; N4-C5-N7-C8 -166°; C5-N7-C8-C9 89° | 0.00 |
| 2 | C2-C3-N4-C5 -179°; C3-N4-C5-O6 11°; N4-C5-N7-C8 -169°; C5-N7-C8-C9 -179° | 0.08 |
| 3 | C2-C3-N4-C5 -179°; C3-N4-C5-O6 9°; N4-C5-N7-C8 -5°; C5-N7-C8-C9 72° | 0.80 |
| 4 | C2-C3-N4-C5 77°; C3-N4-C5-O6 159°; N4-C5-N7-C8 -169°; C5-N7-C8-C9 92° | 0.83 |